**Computed reaction energies (gas phase, 298.15 K, machine-learned potential, ±2 kJ/mol)**

| reaction | reaction enthalpy (kJ/mol) | Gibbs energy of reaction (kJ/mol) |
| --- | --- | --- |
| 2-aminofuran, Nc1ccco1 + chlorine, ClCl ⇌ Nc1cc(Cl)co1 + hydrogen chloride, Cl | -111 | -110 |
| 2-aminofuran, Nc1ccco1 + nitric acid, O[N+](=O)[O-] ⇌ Nc1ccc([N+](=O)[O-])o1 + water, O | -116 | -110 |